# Computed tautomeric equilibria (isolated molecules, 298.15 K, ±0.3 kcal/mol)

tautomer A	tautomer B	ΔH (A to B) (kcal/mol)	ΔG (A to B) (kcal/mol)
CC=NC(C)=O	C=C(O)N=CC	15.2	16.1
CCC(=O)N=CN	CC=C(O)NC=N	18.0	17.9
CCC(=O)N=CN	CC=C(O)N=CN	18.4	18.0
CCC(=O)N=CN	CCC(=O)NC=N	-1.3	-1.6
CCC(=O)N=CN	CCC(O)=NC=N	7.3	7.8